## Heats of reaction (calculated, gas phase, 298.15 K, ±3 kJ/mol)

{"reaction": "CCC(F)CC(C)(C)C + ClCl ⇌ CCC(F)CC(C)(C)CCl + Cl", "type": "chlorination of a saturated carbon", "reaction_enthalpy_kj_per_mol": -124.1}
{"reaction": "CCC(F)CC(C)(C)C + C ⇌ CC(C)(C)C + CCC(C)F", "type": "exchange of groups with methane", "reaction_enthalpy_kj_per_mol": 1.3}
{"reaction": "COC(C)=NCSC + ClCl ⇌ COC(C)=NCSCCl + Cl", "type": "chlorination of a saturated carbon", "reaction_enthalpy_kj_per_mol": -116.5}
{"reaction": "COC(C)=NCSC + OO ⇌ COC(C)=NCS(C)=O + O", "type": "oxidation of the sulfur atom with hydrogen peroxide", "reaction_enthalpy_kj_per_mol": -225.1}
{"reaction": "ONC1CCCSC1 + ClCl ⇌ ONC1(Cl)CCCSC1 + Cl", "type": "chlorination of a saturated carbon", "reaction_enthalpy_kj_per_mol": -139.0}
{"reaction": "ONC1CCCSC1 + ClCl ⇌ ONC1CCCSC1Cl + Cl", "type": "chlorination of a saturated carbon", "reaction_enthalpy_kj_per_mol": -122.0}
{"reaction": "C#CCC(N)CBr + ClCl ⇌ C#CC(Cl)C(N)CBr + Cl", "type": "chlorination of a saturated carbon", "reaction_enthalpy_kj_per_mol": -113.1}
{"reaction": "C#CCC(N)CBr + C ⇌ C#CC + CC(N)CBr", "type": "exchange of groups with methane", "reaction_enthalpy_kj_per_mol": 9.1}